Enthalpies of homolysis (calculated, gas phase, 298.15 K, from a machine-learned potential, ±0.5 kcal/mol)

NC(=O)c1cscc1O

bond: radicals formed | enthalpy of homolysis (kcal/mol)
- C-H: NC(=O)c1cs[c]c1O + hydrogen atom ([H]) | 120.2
- C-O: NC(=O)c1[c]csc1 + hydroxyl radical ([OH]) | 116.4
- C-H: NC(=O)c1[c]scc1O + hydrogen atom ([H]) | 116.4
- N-H: [NH]C(=O)c1cscc1O + hydrogen atom ([H]) | 112.2
- C-C: N[C]=O + Oc1[c]csc1 | 110.5
- C-N: amino radical ([NH2]) + O=[C]c1cscc1O | 101.3
- O-H: NC(=O)c1cscc1[O] + hydrogen atom ([H]) | 84.6

NCc1ccsc1

- C-H: NCc1[c]scc1 + hydrogen atom ([H]) | 117.8
- C-H: NCc1c[c]sc1 + hydrogen atom ([H]) | 117.4
- C-H: NCc1[c]csc1 + hydrogen atom ([H]) | 115.1
- N-H: [NH]Cc1ccsc1 + hydrogen atom ([H]) | 100.7
- C-C: [CH2]N + [c]1ccsc1 | 97.9
- C-H: N[CH]c1ccsc1 + hydrogen atom ([H]) | 82.5
- C-N: amino radical ([NH2]) + [CH2]c1ccsc1 | 73.6

NCc1cscc1Br

- C-H: NCc1cs[c]c1Br + hydrogen atom ([H]) | 119.1
- C-H: NCc1[c]scc1Br + hydrogen atom ([H]) | 117.6
- N-H: [NH]Cc1cscc1Br + hydrogen atom ([H]) | 101.1
- C-C: [CH2]N + Brc1[c]csc1 | 100.9
- C-Br: NCc1[c]csc1 + bromine atom ([Br]) | 84.5
- C-H: N[CH]c1cscc1Br + hydrogen atom ([H]) | 81.3
- C-N: amino radical ([NH2]) + [CH2]c1cscc1Br | 74.4

NCc1cscc1C=O

- C-H: NCc1cs[c]c1C=O + hydrogen atom ([H]) | 118.0
- C-H: NCc1[c]scc1C=O + hydrogen atom ([H]) | 117.9
- C-C: NCc1[c]csc1 + formyl radical ([CH]=O) | 102.9
- C-C: [CH2]N + O=Cc1[c]csc1 | 100.7
- N-H: [NH]Cc1cscc1C=O + hydrogen atom ([H]) | 99.9
- C-H: NCc1cscc1[C]=O + hydrogen atom ([H]) | 90.9
- C-H: N[CH]c1cscc1C=O + hydrogen atom ([H]) | 80.6
- C-N: amino radical ([NH2]) + [CH2]c1cscc1C=O | 75.1